Enthalpies of homolysis, calculated (gas phase, 298.15 K, some bonds left out, ±0.02 eV)

**CCC1CCCC1OC(C)=O**

bond: radicals formed | enthalpy of homolysis (eV)
- C-C: methyl radical, [CH3] + [CH2]C1CCCC1OC(C)=O | 3.891
- C-C: ethyl radical, [CH2]C + CC(=O)OC1[CH]CCC1 | 3.781
- C-O: CCC1[CH]CCC1 + CC([O])=O | 3.845
- C-O: CCC1CCCC1[O] + acetyl radical, C[C]=O | 4.310
- C-C: CCC1CCCC1O[C]=O + methyl radical, [CH3] | 4.061
- C-H: [CH2]CC1CCCC1OC(C)=O + hydrogen atom, [H] | 4.399
- C-H: C[CH]C1CCCC1OC(C)=O + hydrogen atom, [H] | 4.313
- C-H: CC[C]1CCCC1OC(C)=O + hydrogen atom, [H] | 4.135
- C-H: CCC1[CH]CCC1OC(C)=O + hydrogen atom, [H] | 4.225
- C-H: CCC1C[CH]CC1OC(C)=O + hydrogen atom, [H] | 4.208
- C-H: CCC1CC[CH]C1OC(C)=O + hydrogen atom, [H] | 4.227
- C-H: CCC1CCC[C]1OC(C)=O + hydrogen atom, [H] | 4.273
- C-H: [CH2]C(=O)OC1CCCC1CC + hydrogen atom, [H] | 4.269

**C#Cc1ccc(P(C)(C)=O)cc1**

- C-C: [C]#C + CP(C)(=O)c1cc[c]cc1 | 6.054
- C-P: C#Cc1cc[c]cc1 + C[P](C)=O | 4.218
- C-P: C#Cc1ccc([P](C)=O)cc1 + methyl radical, [CH3] | 3.701
- C-H: [C]#Cc1ccc(P(C)(C)=O)cc1 + hydrogen atom, [H] | 5.701
- C-H: C#Cc1[c]cc(P(C)(C)=O)cc1 + hydrogen atom, [H] | 4.943
- C-H: C#Cc1c[c]c(P(C)(C)=O)cc1 + hydrogen atom, [H] | 4.840
- C-H: C#Cc1ccc(P([CH2])(C)=O)cc1 + hydrogen atom, [H] | 4.460

**COP(=O)(O)OCN(C)C**

- C-O: methyl radical, [CH3] + CN(C)COP([O])(=O)O | 3.922
- O-P: methoxy radical, C[O] + CN(C)CO[P](=O)O | 4.886
- O-P: CO[P](=O)OCN(C)C + hydroxyl radical, [OH] | 5.344
- O-P: CO[P](=O)O + CN(C)C[O] | 4.962
- C-O: COP([O])(=O)O + [CH2]N(C)C | 3.926
- C-N: [CH2]OP(=O)(O)OC + C[N]C | 3.748
- C-N: C[N]COP(=O)(O)OC + methyl radical, [CH3] | 3.538
- C-H: [CH2]OP(=O)(O)OCN(C)C + hydrogen atom, [H] | 4.342
- O-H: COP([O])(=O)OCN(C)C + hydrogen atom, [H] | 4.655
- C-H: COP(=O)(O)O[CH]N(C)C + hydrogen atom, [H] | 4.207
- C-H: [CH2]N(C)COP(=O)(O)OC + hydrogen atom, [H] | 4.136

**C1=CC(c2ccncc2)C=C1**

- C-C: [CH]1C=CC=C1 + [c]1ccncc1 | 3.639
- C-H: [C]1=CC(c2ccncc2)C=C1 + hydrogen atom, [H] | 5.013
- C-H: [C]1=CC=CC1c1ccncc1 + hydrogen atom, [H] | 5.062
- C-H: [c]1cnccc1C1C=CC=C1 + hydrogen atom, [H] | 4.909
- C-H: [c]1cc(C2C=CC=C2)ccn1 + hydrogen atom, [H] | 4.641

**ONc1cnc(O)cn1**

- N-O: hydroxyl radical, [OH] + [NH]c1cnc(O)cn1 | 2.163
- C-N: [NH]O + Oc1cn[c]cn1 | 3.658
- C-O: ONc1cn[c]cn1 + hydroxyl radical, [OH] | 4.931
- O-H: [O]Nc1cnc(O)cn1 + hydrogen atom, [H] | 3.136
- N-H: O[N]c1cnc(O)cn1 + hydrogen atom, [H] | 3.242
- C-H: ONc1[c]nc(O)cn1 + hydrogen atom, [H] | 4.732
- O-H: [O]c1cnc(NO)cn1 + hydrogen atom, [H] | 3.865
- C-H: ONc1cnc(O)[c]n1 + hydrogen atom, [H] | 4.717

**NN=CC1CC1**

- N-N: amino radical, [NH2] + [N]=CC1CC1 | 2.677
- C-C: [CH]=NN + [CH]1CC1 | 4.466
- N-H: [NH]N=CC1CC1 + hydrogen atom, [H] | 3.807
- C-H: NN=[C]C1CC1 + hydrogen atom, [H] | 4.361
- C-H: NN=C[C]1CC1 + hydrogen atom, [H] | 4.072
- C-H: NN=CC1[CH]C1 + hydrogen atom, [H] | 4.735